## Conformers, calculated (isolated molecules, atoms numbered as in the SMILES, hydrogens last, ±0.1 kcal/mol)

### COC(=O)NC(=O)NC=O

| conformer | shape | ΔE (kcal/mol) |
| --- | --- | --- |
| 1 | C1-O2-C3-O4 0°; O2-C3-N5-C6 -179°; C3-N5-C6-O7 179°; N5-C6-N8-C9 180°; C6-N8-C9-O10 180°; hydrogen bond N8-H···O4 1.93 Å | 0.00 |
| 2 | C1-O2-C3-O4 0°; O2-C3-N5-C6 -1°; C3-N5-C6-O7 180°; N5-C6-N8-C9 180°; C6-N8-C9-O10 180° | 3.76 |
| 3 | C1-O2-C3-O4 0°; O2-C3-N5-C6 180°; C3-N5-C6-O7 1°; N5-C6-N8-C9 -1°; C6-N8-C9-O10 0°; hydrogen bond N5-H···O10 1.89 Å | 4.85 |
| 4 | C1-O2-C3-O4 0°; O2-C3-N5-C6 0°; C3-N5-C6-O7 -1°; N5-C6-N8-C9 -1°; C6-N8-C9-O10 1°; hydrogen bond N5-H···O10 1.88 Å | 5.14 |
| 5 | C1-O2-C3-O4 0°; O2-C3-N5-C6 180°; C3-N5-C6-O7 -180°; N5-C6-N8-C9 -180°; C6-N8-C9-O10 0°; hydrogen bond N8-H···O4 1.87 Å | 5.26 |

### CC(=O)N[C@H]1S[C@H]([Si](C)(C)C)[C@H](NO)C[C@H]1C(N)=O

| conformer | shape | ΔE (kcal/mol) |
| --- | --- | --- |
| 1 | C1-C2-N4-C5 -168°; C2-N4-C5-S6 118°; S6-C7-Si8-C9 -167°; C7-C12-N13-O14 160°; C12-N13-O14-H37 120°; N4 on C5 axial; Si8 on C7 equatorial; N13 on C12 axial; C17 on C16 equatorial; hydrogen bond N18-H···O3 1.95 Å | 0.00 |
| 2 | C1-C2-N4-C5 -174°; C2-N4-C5-S6 89°; S6-C7-Si8-C9 151°; C7-C12-N13-O14 73°; C12-N13-O14-H37 -119°; N4 on C5 equatorial; Si8 on C7 axial; N13 on C12 equatorial; C17 on C16 axial; hydrogen bond N4-H···O19 2.00 Å | 0.90 |
| 3 | C1-C2-N4-C5 -174°; C2-N4-C5-S6 90°; S6-C7-Si8-C9 -52°; C7-C12-N13-O14 51°; C12-N13-O14-H37 125°; N4 on C5 equatorial; Si8 on C7 axial; N13 on C12 equatorial; C17 on C16 axial; hydrogen bond N4-H···O19 1.98 Å | 0.98 |
| 4 | C1-C2-N4-C5 14°; C2-N4-C5-S6 98°; S6-C7-Si8-C9 78°; C7-C12-N13-O14 -172°; C12-N13-O14-H37 -126°; N4 on C5 axial; Si8 on C7 equatorial; N13 on C12 axial; C17 on C16 equatorial | 1.55 |
| 5 | C1-C2-N4-C5 -174°; C2-N4-C5-S6 87°; S6-C7-Si8-C9 -49°; C7-C12-N13-O14 -173°; C12-N13-O14-H37 -128°; hydrogen bond N4-H···O19 2.01 Å | 2.06 |

### CN[C@H]1[C@H](Cl)[N@]1CCl

| conformer | shape | ΔE (kcal/mol) |
| --- | --- | --- |
| 1 | C1-N2-C3-C4 -148°; C4-N6-C7-Cl8 -158° | 0.00 |
| 2 | C1-N2-C3-C4 -148°; C4-N6-C7-Cl8 89° | 0.23 |
| 3 | C1-N2-C3-C4 83°; C4-N6-C7-Cl8 92° | 0.84 |
| 4 | C1-N2-C3-C4 79°; C4-N6-C7-Cl8 -160° | 1.70 |
| 5 | C1-N2-C3-C4 -146°; C4-N6-C7-Cl8 91° | 1.88 |

### CN[C@H]1[C@H](Cl)[N@@]1CCl

| conformer | shape | ΔE (kcal/mol) |
| --- | --- | --- |
| 1 | C1-N2-C3-C4 -151°; C4-N6-C7-Cl8 34° | 0.00 |
| 2 | C1-N2-C3-C4 102°; C4-N6-C7-Cl8 24° | 0.64 |
| 3 | C1-N2-C3-C4 -166°; C4-N6-C7-Cl8 164° | 1.19 |
| 4 | C1-N2-C3-C4 91°; C4-N6-C7-Cl8 153° | 1.44 |
| 5 | C1-N2-C3-C4 -163°; C4-N6-C7-Cl8 -79° | 2.40 |

### CN[C@H]1[C@@H](Cl)[N@@]1CCl

| conformer | shape | ΔE (kcal/mol) |
| --- | --- | --- |
| 1 | C1-N2-C3-C4 -176°; C4-N6-C7-Cl8 164° | 0.00 |
| 2 | C1-N2-C3-C4 89°; C4-N6-C7-Cl8 154° | 0.73 |
| 3 | C1-N2-C3-C4 -179°; C4-N6-C7-Cl8 -92° | 1.10 |
| 4 | C1-N2-C3-C4 122°; C4-N6-C7-Cl8 -93° | 1.53 |

### CO/C=C\CC(F)(F)F

| conformer | shape | ΔE (kcal/mol) |
| --- | --- | --- |
| 1 | C1-O2-C3-C4 -168°; C3-C4-C5-C6 115°; C4-C5-C6-F7 58° | 0.00 |
| 2 | C1-O2-C3-C4 4°; C3-C4-C5-C6 -106°; C4-C5-C6-F7 65° | 3.49 |
| 3 | C1-O2-C3-C4 165°; C3-C4-C5-C6 -1°; C4-C5-C6-F7 -61° | 4.72 |